Calculated deprotonation enthalpies of O=C(CS)C(=O)Cc1ccc(F)cc1 (gas phase, 298.15 K, ±2 kJ/mol)

ion formed,atom,deprotonation enthalpy (kJ/mol)
O=C([CH-]c1ccc(F)cc1)C(=O)CS,C,1383.4
O=C(C[S-])C(=O)Cc1ccc(F)cc1,S,1389.4
O=C([CH-]S)C(=O)Cc1ccc(F)cc1,C,1404.7